Calculated proton affinities of COC(=O)c1ccccc1N (isolated molecules, 298.15 K, from a machine-learned potential, ±2 kJ/mol):

| ion formed | atom | proton affinity (kJ/mol) |
| --- | --- | --- |
| COC(=O)c1ccccc1[NH3+] | N | 911 |